**Electron affinities of radicals (calculated, isolated molecules, 298.15 K, ±1.9 kJ/mol)**

{"radical": "C=C([O])CCC(C)=O", "anion": "C=C([O-])CCC(C)=O", "electron_affinity_kj_per_mol": 203}
{"radical": "C=C(O)C[CH]C(C)=O", "anion": "C=C(O)C[CH-]C(C)=O", "electron_affinity_kj_per_mol": 238}
{"radical": "[CH2]C(=O)CCC(=C)O", "anion": "C=C(O)CCC([CH2-])=O", "electron_affinity_kj_per_mol": 261}